Calculated conformers of C=C[C@@H](N/C=C\Br)c1ccc(F)cc1 (gas phase, atoms numbered as in the SMILES, hydrogens last, machine-learned potential, ±0.4 kJ/mol):

conformer	shape	ΔE (kJ/mol)
1	C1-C2-C3-N4 -124°; C2-C3-N4-C5 -173°; C3-N4-C5-C6 -148°; C2-C3-C8-C9 85°	0.00
2	C1-C2-C3-N4 119°; C2-C3-N4-C5 -177°; C3-N4-C5-C6 151°; C2-C3-C8-C9 97°	0.55
3	C1-C2-C3-N4 122°; C2-C3-N4-C5 -62°; C3-N4-C5-C6 -152°; C2-C3-C8-C9 98°	1.04
4	C1-C2-C3-N4 -11°; C2-C3-N4-C5 178°; C3-N4-C5-C6 149°; C2-C3-C8-C9 -66°	1.63
5	C1-C2-C3-N4 -6°; C2-C3-N4-C5 -69°; C3-N4-C5-C6 152°; C2-C3-C8-C9 141°	1.84